Geometry (computed, gas phase, Å, at the energy minimum):

30
C13H14ClNO
C 0.5453 0.4079 2.4155
H 3.3533 0.2484 0.0502
C 1.7946 1.5127 0.7261
N 1.6387 0.8727 1.9632
C -1.2778 1.5283 1.0753
H 0.3859 -1.5011 -3.4719
C -0.7911 0.4288 1.7876
H 2.6138 1.2672 -1.1966
Cl -4.8575 0.2571 -0.1388
H -1.2305 -1.5511 2.4978
H 2.5630 -2.3355 -1.6652
C -2.8403 -0.7745 1.3223
C -1.5930 -0.7063 1.9261
C -3.2991 0.3242 0.6056
C 1.5259 -0.5370 -0.7502
O 1.5718 2.6930 0.5712
H 0.0778 -2.4121 -1.9837
H 0.3545 0.6368 -2.1720
H -0.6789 2.4222 0.9895
H 0.6015 -0.1055 3.3745
C 2.0280 -1.4215 -1.9138
C 2.4060 0.6307 -0.3371
C 0.2435 -0.2695 -1.5749
H 1.2896 -1.1631 0.1129
H -2.9234 2.3256 -0.0569
H 2.6294 -0.8330 -2.6074
C 0.5673 -1.5333 -2.4007
H -0.7067 -0.2334 -1.0473
H -3.4558 -1.6571 1.4100
C -2.5357 1.4785 0.4887

Structure: O=C(CC1CCC1)/N=C\c1ccc(Cl)cc1

27
C11H13NOS
C -0.0546 -5.6163 0.2577
S -0.5157 -4.0760 0.8331
C -0.2105 3.6721 1.5644
H 0.8248 -6.4380 -1.5386
C -0.5007 1.1667 0.8585
C 0.5062 -4.2494 -1.5141
H 1.5443 2.6858 -0.1665
H 0.4632 3.2822 -1.4420
H -1.4937 2.8596 0.0031
H -0.1944 -6.4855 0.8783
H -1.2619 0.9242 1.6055
C 0.6104 3.2140 -0.3678
H 0.2190 -1.5162 -1.7944
C -0.0014 -3.3285 -0.6271
H 1.4324 5.0065 0.7537
C 0.5092 4.5023 0.4787
C -0.7159 0.2350 -0.3027
N -0.6132 -1.1344 0.0629
O -0.9937 0.5991 -1.4224
H 0.8807 -3.9762 -2.4894
C -0.5403 2.6252 0.4777
H -0.1666 5.2226 0.0207
C 0.4747 -5.5690 -1.0048
H -1.0373 4.1291 2.1042
H 0.4557 0.9053 1.3219
C -0.1245 -1.9066 -0.8336
H 0.5036 3.2668 2.2830

Structure: O=C(CC1CCC1)/N=C/c1cccs1

18
C6H6F3NO2
O 1.2310 0.3636 0.9624
F 0.0037 2.9102 -0.6038
O -2.0541 -1.3294 -1.2567
H 2.3909 -0.6258 2.4417
C 0.9634 -1.0341 0.8096
F -1.5380 1.4751 -0.1380
H 0.6260 -0.3469 2.8725
F -1.5809 2.5400 -2.0127
H 1.7080 -1.5538 0.2182
N -0.0351 -0.3435 -1.6485
H -1.1183 -0.8836 1.2563
C -0.9758 -1.0044 -0.8346
C 0.0676 0.9021 -1.7908
C -0.7804 1.9623 -1.1128
H -0.6299 -2.4623 0.6558
H 0.8174 1.3092 -2.4623
C 1.3732 -0.4890 2.1021
C -0.4688 -1.3898 0.5414

Structure: O=C(C[C@@H]1CO1)/N=C\C(F)(F)F

20
C7H9NO3
H -0.7146 -1.8231 0.3215
N 0.3882 -0.5468 -0.8852
H -0.8189 -4.2311 -0.5687
C 0.2454 -4.1746 -0.7594
C 0.9151 -2.8697 -0.7010
H 1.0335 1.5200 0.5250
H 0.6637 -4.9398 -1.3992
O -0.9389 2.5452 1.8971
O 1.0400 -3.8180 0.3636
O -1.6940 0.4210 -0.6944
H -0.7330 4.6451 1.6374
C -0.4977 0.5111 -0.5659
H 0.8392 3.7011 1.7455
H -1.6076 3.0011 -0.0535
C 0.2138 1.7742 -0.1475
H 1.8098 -2.7001 -1.2850
C -0.2131 3.7081 1.4888
C -0.7118 2.7546 0.5022
H 0.6642 2.1998 -1.0483
C 0.1166 -1.6784 -0.3730

Structure: O=C(C[C@@H]1CO1)/N=C/[C@@H]1CO1